Computed bonds broken and formed (isolated molecules, 298.15 K, bond dissociation enthalpies in kJ/mol, from a machine-learned potential, ±2 kJ/mol)

C=Cc1cocc1C(C)C + hydrogen chloride, Cl -> C=Cc1cocc1C(C)(C)Cl + hydrogen, [H][H]; broken C-H in C=Cc1cocc1C(C)C 372.0, Cl-H in hydrogen chloride, Cl 431.1; formed C-Cl in C=Cc1cocc1C(C)(C)Cl 315.5, H-H in hydrogen, [H][H] 435.4; ΔH 803.1 - 750.9 = 52.2 kJ/mol

C=Cc1cocc1CN + hydrogen, [H][H] -> C=Cc1cocc1C + ammonia, N; broken C-N in C=Cc1cocc1CN 313.7, H-H in hydrogen, [H][H] 435.4; formed C-H in C=Cc1cocc1C 382.9, N-H in ammonia, N 448.6; ΔH 749.1 - 831.5 = -82.4 kJ/mol

C=Cc1cocc1N + bromine, BrBr -> C=Cc1cocc1Br + NBr; broken C-N in C=Cc1cocc1N 446.4, Br-Br in bromine, BrBr 192.5; formed C-Br in C=Cc1cocc1Br 357.0, N-Br in NBr 217.8; ΔH 638.9 - 574.8 = 64.1 kJ/mol